# Computed bond dissociation enthalpy by substituent (isolated molecules, 298.15 K, machine-learned potential, ±0.02 eV)

| substituent | molecule | product | bond dissociation enthalpy (eV) |
| --- | --- | --- | --- |
| benzyl | NCCNc1cccc(Cc2ccccc2)c1 | NCCNc1c[c]cc(Cc2ccccc2)c1 + [H] | 4.845 |
| dimethylamino | CN(C)c1cccc(NCCN)c1 | CN(C)c1c[c]cc(NCCN)c1 + [H] | 4.851 |
| tert-butyl | CC(C)(C)c1cccc(NCCN)c1 | CC(C)(C)c1c[c]cc(NCCN)c1 + [H] | 4.852 |
| ethyl | CCc1cccc(NCCN)c1 | CCc1c[c]cc(NCCN)c1 + [H] | 4.858 |
| isopropyl | CC(C)c1cccc(NCCN)c1 | CC(C)c1c[c]cc(NCCN)c1 + [H] | 4.861 |
| H | NCCNc1ccccc1 | NCCNc1c[c]ccc1 + [H] | 4.862 |
| amino | NCCNc1cccc(N)c1 | NCCNc1c[c]cc(N)c1 + [H] | 4.863 |
| hydroxymethyl | NCCNc1cccc(CO)c1 | NCCNc1c[c]cc(CO)c1 + [H] | 4.869 |
| formyl | NCCNc1cccc(C=O)c1 | NCCNc1c[c]cc(C=O)c1 + [H] | 4.871 |
| hydroxy | NCCNc1cccc(O)c1 | NCCNc1c[c]cc(O)c1 + [H] | 4.871 |
| bromo | NCCNc1cccc(Br)c1 | NCCNc1c[c]cc(Br)c1 + [H] | 4.871 |
| acetyl | CC(=O)c1cccc(NCCN)c1 | CC(=O)c1c[c]cc(NCCN)c1 + [H] | 4.872 |
| chloro | NCCNc1cccc(Cl)c1 | NCCNc1c[c]cc(Cl)c1 + [H] | 4.874 |
| carbamoyl | NCCNc1cccc(C(N)=O)c1 | NCCNc1c[c]cc(C(N)=O)c1 + [H] | 4.877 |
| methoxycarbonyl | COC(=O)c1cccc(NCCN)c1 | COC(=O)c1c[c]cc(NCCN)c1 + [H] | 4.880 |
| fluoro | NCCNc1cccc(F)c1 | NCCNc1c[c]cc(F)c1 + [H] | 4.883 |
| acetoxy | CC(=O)Oc1cccc(NCCN)c1 | CC(=O)Oc1c[c]cc(NCCN)c1 + [H] | 4.883 |
| methylsulfonyl | CS(=O)(=O)c1cccc(NCCN)c1 | CS(=O)(=O)c1c[c]cc(NCCN)c1 + [H] | 4.888 |
| cyano | N#Cc1cccc(NCCN)c1 | N#Cc1c[c]cc(NCCN)c1 + [H] | 4.899 |
| nitro | NCCNc1cccc([N+](=O)[O-])c1 | NCCNc1c[c]cc([N+](=O)[O-])c1 + [H] | 4.902 |